**Enthalpies of isomers (computed, isolated molecules, 298.15 K)**

**C10H17NO (±0.9 kJ/mol)**

isomer,enthalpy above the lowest of these (kJ/mol)
CN(C)[C@H]1C=C[C@H](CCO)C=C1,5
CN(C)[C@H]1C=C[C@@H](CCO)C=C1,0

**C14H14S (±1 kJ/mol)**

isomer,enthalpy above the lowest of these (kJ/mol)
Cc1ccc(C/C=C\c2cccs2)cc1,9
Cc1ccc(C/C=C/c2cccs2)cc1,0

**C8H13Cl (±0.8 kJ/mol)**

isomer,enthalpy above the lowest of these (kJ/mol)
CC/C(=C\CCl)C1CC1,2
CC/C(=C/CCl)C1CC1,0

**C7H9BN2O2 (±2 kJ/mol)**

isomer,enthalpy above the lowest of these (kJ/mol)
C=C(C)c1ccnc(B(O)O)n1,6
C=C(C)c1nccc(B(O)O)n1,0

**C11H17NO (±1 kJ/mol)**

isomer,enthalpy above the lowest of these (kJ/mol)
CC(C)(C)[C@@H]1CCC(=O)[C@H](C#N)C1,4
CC(C)(C)[C@@H]1CCC(=O)[C@@H](C#N)C1,0

**C11H10FNO2 (±3 kJ/mol)**

isomer,enthalpy above the lowest of these (kJ/mol)
N#C[C@@](O)(Cc1ccc(F)cc1)[C@@H]1CO1,156
N#Cc1ccc([C@@H](O)C(=O)CCF)cc1,41
N#CCCC(=O)OCc1ccc(F)cc1,0

**C4H5FN2S (±1.5 kJ/mol)**

isomer,enthalpy above the lowest of these (kJ/mol)
CC#CNC(=S)NF,343
C#CCNC(=S)NF,334
CSc1cc(F)[nH]n1,60
CSc1cc(F)n[nH]1,52
CNc1cc(F)ns1,16
NCc1nc(F)cs1,1
CSc1c[nH]c(F)n1,0

**C8H16N2O (±0.9 kJ/mol)**

isomer,enthalpy above the lowest of these (kJ/mol)
C1C[C@@H]2CCNC[C@@H]2OCN1,8
C1C[C@@H]2CCNC[C@H]2OCN1,0